Geometry, calculated (isolated molecules, Å, at the energy minimum)

CCc1c(Cl)cccc1OC(=O)n1nc(Br)cc1NC(C)=O, C14H13BrClN3O3:

35
CCc1c(Cl)cccc1OC(=O)n1nc(Br)cc1NC(C)=O C14H13BrClN3O3
O -0.2756 -1.1869 -1.0879
H -1.8885 2.7246 3.2039
H 3.5628 0.6954 -0.5880
H -2.6868 3.6794 -1.7559
C -1.9561 1.8299 -2.8133
H 3.6202 -0.5208 0.6902
C -0.4025 -3.2036 0.1880
H 2.1307 0.3701 0.3957
H -2.8022 4.2498 3.1107
C 2.9938 -0.0864 -0.0874
C 2.3589 -3.3389 0.2119
H -1.2699 1.6645 1.2898
C 0.3746 -2.2280 -0.4079
H 1.9563 -0.7070 -1.8781
C -0.6471 -0.1559 -0.3366
O -2.7079 4.3853 0.5273
H -1.0565 4.2480 2.8664
C -1.9732 3.6839 2.6984
N -1.3717 0.7113 -2.4690
H 3.4373 -1.5935 -1.5620
C -1.7414 2.0440 -0.6461
H 2.1289 -5.1580 1.3095
N -1.2340 0.8381 -1.1058
Cl 4.0876 -3.4663 0.2554
C -2.2213 2.7148 -1.7376
C 1.6173 -4.3382 0.8284
H -1.4787 -3.1215 0.1571
H -0.3528 -5.0437 1.2868
N -1.6955 2.3577 0.6920
C -2.1823 3.5377 1.2145
O -0.5057 -0.0606 0.8591
C 1.7662 -2.2507 -0.4347
C 2.5588 -1.1562 -1.0903
Br -2.3744 2.1504 -4.5974
C 0.2308 -4.2687 0.8128

Rotational constants (GHz): 0.290, 0.104, 0.087

O=[N+]([O-])c1ccc(/C=C/[C@@H](O)B(O)O)cc1, C9H10BNO5:

26
O=[N+]([O-])c1ccc(/C=C/[C@@H](O)B(O)O)cc1 C9H10BNO5
H 1.7654 -0.3848 -0.8724
O 0.1854 -0.7723 -4.6613
C -0.2546 -0.7917 -0.4193
H -0.4882 -1.4329 -4.4719
B 1.1071 -0.7499 -3.6706
C -0.3918 0.0047 0.8042
O 0.0603 2.7149 4.8925
H -1.1549 -1.2876 -0.7636
C -1.8683 1.0655 2.4152
C 0.9599 -1.7134 -2.4114
H 2.1680 0.6356 -4.5079
C -1.6757 0.3017 1.2735
C -0.7533 1.5268 3.0948
H -0.2851 -3.1500 -1.9343
H -2.8546 1.3029 2.7807
H 1.8619 -2.3352 -2.3504
C 0.5374 1.2435 2.6697
C 0.8601 -0.9131 -1.1490
C 0.7098 0.4807 1.5272
H 1.3775 1.6127 3.2362
O -0.1849 -2.5280 -2.6582
N -0.9413 2.3311 4.3054
H -2.5348 -0.0649 0.7282
O 2.1703 0.0923 -3.7169
H 1.7126 0.2415 1.2043
O -2.0881 2.5700 4.6554

Rotational constants (GHz): 1.552, 0.174, 0.167

C#CCC(=O)c1ccnc(/C=N\O)n1, C9H7N3O2:

21
C#CCC(=O)c1ccnc(/C=N\O)n1 C9H7N3O2
C 0.7163 -3.6290 -1.2152
C -1.1352 1.3992 1.8775
O -0.6284 -2.6537 1.0177
C -1.0231 0.0353 1.6806
C 0.8172 -4.8156 -1.3886
N 0.2001 0.4921 -0.3193
H 0.0890 -1.7155 -1.8487
C -0.1650 -1.8419 0.2551
H 1.1460 2.2814 -1.8413
H 0.9035 -5.8630 -1.5367
H 1.5738 -1.7168 -0.9565
O 0.0079 4.6634 0.0266
H -1.6544 1.8093 2.7326
H -1.4405 -0.6926 2.3580
H -0.3651 3.9907 0.6368
C 0.6327 2.7272 -1.0020
C 0.5937 -2.1947 -1.0076
N 0.6320 4.0165 -0.9946
C 0.0398 1.7946 -0.0423
N -0.6091 2.2820 1.0251
C -0.3314 -0.3691 0.5428

Rotational constants (GHz): 1.768, 0.333, 0.281

C=C(/C=C\c1ccco1)C(N)=O, C9H9NO2:

21
C=C(/C=C\c1ccco1)C(N)=O C9H9NO2
H 0.4510 1.5840 0.0201
H -1.2010 1.1284 -3.1886
C -1.7627 0.3778 -0.7786
C 0.8684 1.0032 0.8236
O 1.6391 -0.7223 2.0188
H 0.1294 -0.1076 -3.6046
C -0.5843 0.2907 -2.8975
C 1.7900 0.4033 2.7586
H 0.1117 -2.2463 -1.8705
H -2.8634 -0.0360 0.8652
C 0.8498 -1.4254 -0.1065
C -0.7060 -0.2269 -1.6708
H 1.3839 -2.3389 0.1223
C 0.1005 -1.3784 -1.2232
C 1.0670 -0.3487 0.8316
N -2.2411 -0.4426 0.1909
C 1.3369 1.4874 2.0809
H -1.7433 -1.2794 0.4314
H 1.3402 2.5048 2.4283
H 2.2300 0.2722 3.7294
O -2.1961 1.5006 -0.9608

Rotational constants (GHz): 1.671, 0.668, 0.589

CC(C)(C)c1ccc(C(=O)[C@@H](Cl)[C@@]2(CN)COSC2)cc1, C16H22ClNO2S:

43
CC(C)(C)c1ccc(C(=O)[C@@H](Cl)[C@@]2(CN)COSC2)cc1 C16H22ClNO2S
C 0.7509 -0.4759 2.4267
C -0.2955 0.0048 -4.9490
S 1.5460 -1.1323 -6.1522
H -2.0844 -0.1112 4.2341
C 1.0101 1.3079 4.8522
H -2.0440 2.3519 3.6328
C 0.4111 0.0416 -2.5382
C 1.0542 -0.9013 1.1470
C 0.0099 0.6932 2.6522
O -0.0883 -0.7592 -6.1273
C 0.3184 -0.8115 -3.8022
O 1.6559 -1.6763 -1.4567
Cl 1.4810 1.4724 -2.7547
H -2.2650 -2.3600 -2.4130
C -0.3016 1.1215 4.0807
H -0.5192 3.2504 3.6786
H 0.1921 0.9774 -5.0401
H -0.6148 -0.9226 4.7778
H 1.6241 2.0803 4.3889
H 1.0959 -1.0629 3.2670
H -0.5777 0.4343 -2.3200
H -0.6517 -2.5921 -4.4651
N -1.8883 -1.6301 -3.0000
H -1.3702 0.1378 -4.8326
C -1.0796 2.4337 4.1346
H -0.9839 2.3233 1.6625
C -0.5830 -2.0291 -3.5307
C -0.1201 0.9889 0.2457
H 2.4998 -0.7095 -3.9892
C 0.9591 -0.6919 -1.3145
C 0.6176 -0.1730 0.0360
H 1.5918 0.3880 4.8854
H -2.5558 -1.4896 -3.7451
H 1.8384 -2.3517 -4.0629
C 1.6706 -1.3158 -4.3425
C -1.1398 0.0318 4.7592
H 1.6282 -1.8019 0.9821
H 0.7965 1.6084 5.8787
H -0.4585 1.5865 -0.5882
H -1.2671 2.6975 5.1753
H -1.3583 0.3176 5.7890
H -0.0896 -2.6654 -2.7998
C -0.4154 1.4144 1.5376

Rotational constants (GHz): 0.732, 0.106, 0.104

NS(=O)(=O)[C@@H]1[C@@H]2SCCC[C@@H]2CC[C@@H]1C(=O)Nc1ccnc(Cl)n1, C14H19ClN4O3S2:

43
NS(=O)(=O)[C@@H]1[C@@H]2SCCC[C@@H]2CC[C@@H]1C(=O)Nc1ccnc(Cl)n1 C14H19ClN4O3S2
H 1.7459 2.2629 -1.0670
H 0.6209 2.7467 0.9650
C -1.7027 -0.4573 2.6967
C 2.1152 -0.3422 -1.0209
C -0.0259 -1.8953 -2.7342
H 1.8196 -1.1884 -3.6134
H -3.3875 0.5097 1.7462
C 0.6266 1.7110 0.6146
H -4.9983 -0.9374 3.0157
S -0.2194 2.9843 -1.8112
C -0.7101 1.1580 1.1025
H 1.8780 0.9404 2.2273
O -0.2192 4.1464 -0.9834
H 1.7679 -2.4673 -0.8519
H 1.7445 -2.9131 -3.3469
N -1.2836 -1.3809 3.5666
H -2.1717 2.3370 -1.0704
C 1.4910 -1.9491 -2.9042
N -3.5416 -1.9739 4.0288
H -1.8190 1.6851 -2.5740
C 0.7766 1.7722 -0.9145
O 0.3506 2.9975 -3.1227
Cl -1.6803 -3.2603 5.2970
H 2.7379 1.6342 0.8880
N -1.7561 2.5032 -1.9815
C 1.8832 1.0014 1.1367
H 3.2608 -2.0558 -1.6697
H 1.2564 -1.0437 0.7964
H -0.3868 -2.8342 -2.3160
H 1.1166 0.6447 -2.6639
N -0.6511 0.2233 2.0998
S -0.5816 -0.6045 -1.5620
H 2.9931 -0.8306 0.8757
O -1.7705 1.5813 0.6781
C -3.0551 -0.2362 2.4444
C 0.9209 0.4236 -1.6151
C 2.2116 -1.7763 -1.5740
C -3.9304 -1.0407 3.1521
H 0.2477 -0.1081 2.4064
H 3.0062 0.2170 -1.3310
C 2.0721 -0.3763 0.5059
H -0.5208 -1.7340 -3.6896
C -2.2317 -2.0742 4.1737

Rotational constants (GHz): 0.316, 0.118, 0.103